## Computed geometry and vibrations (isolated molecules, Å, at the energy minimum)

### O=[N+]([O-])COCOCCCO, C5H11NO5

22
C5H11NO5
H 0.5289 -1.9913 2.1691
H -1.3653 -1.8128 0.6092
N -1.1354 1.7031 -1.8151
C 0.1163 -1.0050 1.9486
H 0.2471 1.6733 2.2659
C -0.5954 -1.0374 0.6149
H 1.7000 0.0422 2.9701
O 0.4175 -0.0606 -2.3682
O -2.0081 1.0293 -2.3320
C 0.2810 1.1424 -1.7309
H -1.1963 -1.1589 -1.7069
H -0.6194 -0.7787 2.7244
H 0.8939 1.8803 -2.2372
H -1.0805 -0.0766 0.4250
O 0.8157 1.3124 1.5835
C -0.1064 -1.1978 -1.6964
O -1.2818 2.8088 -1.3227
H 0.5023 1.1281 -0.6645
H 0.2590 -2.0353 -2.2825
C 1.2437 0.0136 1.9787
O 0.3728 -1.3109 -0.3945
H 2.0103 -0.2682 1.2615

Harmonic vibrations (cm^-1): 27, 32, 52, 98, 119, 173, 217, 246, 268, 294, 322, 349, 418, 499, 534, 579, 628, 704, 775, 884, 897, 946, 964, 997, 1058, 1094, 1104, 1115, 1142, 1170, 1208, 1238, 1260, 1310, 1321, 1333, 1380, 1384, 1393, 1412, 1423, 1435, 1457, 1476, 1507, 1517, 1528, 1540, 1622, 3022, 3036, 3046, 3061, 3065, 3090, 3095, 3128, 3145, 3173, 3845
Zero-point energy: 473.5 kJ/mol
Entropy at 298.15 K (vibrations below 60 cm^-1 counted as 60): 453.2 J/(mol K)
Rotational constants (GHz): 1.492, 0.759, 0.610

### O=[N+]([O-])COCOCO, C3H7NO5

16
C3H7NO5
O -0.2918 0.6286 1.1916
O 2.0469 0.0008 -0.0011
O 2.1494 1.9666 -0.9026
N 1.6360 1.1339 -0.1804
H -1.4015 -2.3740 -0.8529
C -1.3281 0.1060 0.3636
C 0.4175 1.6315 0.5992
H 0.1114 -1.9176 -1.6967
O -0.8359 -0.3901 -0.8321
H 0.9470 -1.6032 0.4449
C -0.4920 -1.7758 -0.8012
H 0.8508 2.2756 1.3595
O 0.1573 -2.1516 0.3602
H -2.0145 0.9154 0.1132
H -1.8110 -0.6559 0.9696
H -0.1414 2.2097 -0.1348

Harmonic vibrations (cm^-1): 50, 88, 98, 149, 165, 278, 308, 398, 465, 533, 563, 590, 663, 715, 903, 936, 965, 1060, 1102, 1112, 1166, 1186, 1219, 1285, 1314, 1350, 1377, 1416, 1421, 1442, 1470, 1492, 1517, 1541, 1629, 3054, 3058, 3080, 3112, 3142, 3158, 3756
Zero-point energy: 325.0 kJ/mol
Entropy at 298.15 K (vibrations below 60 cm^-1 counted as 60): 393.8 J/(mol K)
Rotational constants (GHz): 2.614, 1.274, 1.071

### O=[N+]([O-])c1ccc(COCOCCCl)cc1, C10H12ClNO4

28
C10H12ClNO4
H -0.0537 0.8385 -1.5885
H 1.3654 -0.0042 0.9579
C -0.4716 -0.9815 -0.5459
C 2.0837 2.7387 -0.6177
C 1.3111 4.0277 -0.6720
H 1.8827 4.7958 -1.1837
C -0.8475 -3.0465 0.6546
H -1.9109 0.5713 -0.2186
H -3.3061 -0.8025 1.3332
H 2.9712 0.5319 0.3569
H 1.0497 4.3624 0.3271
O -3.8310 -2.7792 2.5584
Cl -0.2184 3.8288 -1.5714
H 3.0745 2.9372 -0.1914
C 0.3710 -0.1615 -1.4870
H 0.8159 -2.6945 -0.6477
C -2.4078 -1.1977 0.8867
O 1.7331 -0.0805 -1.0736
C -1.6265 -0.4456 0.0166
C -0.0889 -2.2845 -0.2201
H 2.2111 2.3266 -1.6203
O -2.4091 -4.4051 2.3982
O 1.3780 1.8360 0.2107
C 1.8948 0.5377 0.1736
H -0.5697 -4.0529 0.9242
H 0.4059 -0.6277 -2.4701
C -1.9988 -2.4849 1.1902
N -2.8083 -3.2838 2.1195

Harmonic vibrations (cm^-1): 2, 21, 38, 44, 55, 80, 128, 142, 201, 253, 258, 284, 328, 349, 369, 417, 438, 479, 523, 537, 638, 641, 662, 698, 709, 760, 818, 836, 856, 868, 879, 947, 985, 987, 1000, 1017, 1034, 1037, 1083, 1115, 1120, 1132, 1166, 1189, 1195, 1236, 1237, 1272, 1293, 1328, 1334, 1339, 1348, 1386, 1404, 1423, 1442, 1456, 1479, 1505, 1515, 1521, 1534, 1586, 1651, 1656, 2998, 3039, 3056, 3075, 3099, 3100, 3112, 3165, 3188, 3192, 3234, 3236
Zero-point energy: 572.8 kJ/mol
Entropy at 298.15 K (vibrations below 60 cm^-1 counted as 60): 528.4 J/(mol K)
Rotational constants (GHz): 1.017, 0.189, 0.173

### O=[N+]([O-])c1ccc(COCOCCF)cc1, C10H12FNO4

28
C10H12FNO4
H 3.2537 0.0622 -4.1975
O 0.5169 -0.1898 -2.3523
H 0.7354 1.8058 0.8900
C -1.9652 0.9377 2.7013
C -0.9684 -0.9980 1.7326
H -1.0350 -0.6377 -1.1954
C 1.5799 -0.7244 -3.1210
C 1.1087 -0.8239 0.3254
F 3.1830 0.8214 -2.3373
H -0.5029 -1.9829 -2.2597
O 0.6075 -1.7560 -0.6266
N -3.0199 1.5399 3.5268
C -1.0062 1.7618 2.1378
C -0.0155 1.1810 1.3543
C 0.0169 -0.1961 1.1529
H -2.7406 -1.0370 2.9666
H -1.0492 2.8259 2.3066
H 1.1910 -1.1794 -4.0385
C 2.5108 0.3967 -3.4744
H -0.9503 -2.0654 1.5616
O -3.8560 0.7915 4.0116
O -2.9975 2.7521 3.6797
C -1.9695 -0.4373 2.5102
H 2.1209 -1.4827 -2.5521
H 1.7728 -1.4054 0.9631
H 1.6954 -0.0501 -0.1717
H 1.9605 1.2482 -3.8708
C -0.1773 -1.1581 -1.6231

Harmonic vibrations (cm^-1): 8, 22, 32, 42, 55, 86, 133, 150, 209, 254, 263, 297, 338, 346, 380, 417, 450, 501, 520, 538, 638, 645, 661, 706, 758, 816, 856, 864, 867, 876, 901, 951, 986, 1001, 1019, 1036, 1060, 1088, 1108, 1120, 1133, 1145, 1174, 1194, 1205, 1235, 1271, 1290, 1306, 1329, 1340, 1347, 1386, 1402, 1406, 1436, 1450, 1457, 1503, 1507, 1509, 1521, 1534, 1585, 1651, 1656, 3010, 3039, 3057, 3067, 3083, 3099, 3110, 3129, 3189, 3196, 3235, 3235
Zero-point energy: 576.7 kJ/mol
Entropy at 298.15 K (vibrations below 60 cm^-1 counted as 60): 521.8 J/(mol K)
Rotational constants (GHz): 1.317, 0.203, 0.190